Geometry, calculated (isolated molecules, Å, at the energy minimum)

46
C14H26N2O4
H -2.2637 2.3768 0.5475
H 3.0035 0.9314 1.9854
H 2.0565 4.2672 4.0259
C 1.7493 2.5776 2.7325
H 2.0120 2.7096 4.8654
C -0.5187 -1.4183 -2.7752
C -1.0012 -2.3997 -1.6907
C 0.5905 -2.0896 -3.5839
O 1.6204 -1.5557 1.7711
H -0.4554 -2.9490 1.5701
H 2.0649 3.1167 1.8386
H 3.4345 3.1674 3.9295
N 0.9262 0.6054 1.8493
O -2.0463 -2.4264 0.4358
C 0.0199 -2.7360 -0.5823
H -0.0485 2.3572 3.6783
C -0.1338 1.5890 1.8174
C 0.7742 -0.7107 1.5647
H 0.9491 -1.4196 -4.3666
H -2.4835 -0.5708 -3.1957
C -1.3410 2.9269 0.3371
H -2.2955 -0.8390 -0.8636
C -0.6931 -2.3436 0.7018
H 0.2278 -3.0025 -4.0598
C -1.6897 -1.1132 -3.7109
H 0.2819 0.5673 -3.0039
N 0.2775 2.6135 2.7523
H -2.1139 -2.0339 -4.1163
H -0.7130 0.3962 -1.5593
H -3.1678 -2.3325 -1.2607
O -0.2119 2.0913 0.5120
C 2.0948 1.0953 2.5609
H -1.3573 -0.4983 -4.5482
H -1.2700 -3.3247 -2.2056
C 2.3473 3.2206 3.9611
H 0.9088 -0.2681 -1.5899
H -1.0950 1.1576 2.1061
O -0.4351 -0.9556 1.0291
H -1.2884 3.8004 0.9873
H 0.2294 -3.8033 -0.5514
H 1.4403 -2.3508 -2.9524
C 0.0139 -0.1103 -2.1917
H -1.3408 3.2396 -0.7027
H 0.9691 -2.2178 -0.6795
C -2.2284 -1.9284 -0.8944
H 2.2002 0.5908 3.5256

Structure: CO[C@@H]1N[C@@H](C)CN1C(=O)O[C@@H]1C[C@H](C(C)(C)C)CO1

46
C14H26N2O4
O -2.1575 0.8493 -1.5710
C 0.1010 3.1253 4.4677
H -2.6431 -4.5314 -1.6358
C -1.9699 -2.6422 -3.4848
O -0.3655 1.1521 -0.2065
O 3.4207 1.6223 2.0785
H -0.4201 3.9297 3.9510
C -2.5102 -3.5308 -1.2222
H 2.6920 3.4958 3.3803
H -2.1185 -3.6442 -3.8891
H -1.2445 -2.1376 -4.1220
H 4.3372 1.5669 0.2163
H -0.4652 1.7786 -2.1719
C -0.7791 0.9263 -1.5790
H 2.7368 3.1090 0.8451
N 1.1930 1.7606 1.2564
C 0.8925 1.6088 -0.0598
N 1.9116 3.2335 2.7927
C -1.4844 -2.7443 -2.0393
C -2.5489 -0.4999 -1.2686
H 3.2824 0.1915 0.5784
H -0.6332 2.4684 4.9340
O 1.6535 1.8292 -0.9796
H -0.3769 -0.4535 -3.1382
H -0.2788 -4.5035 -2.4168
C -0.1536 -3.4956 -2.0190
H 0.7491 -0.6001 -1.7818
H 1.4864 1.5462 4.0120
C -1.2845 -1.3703 -1.3762
H 0.2311 -3.5786 -1.0011
H -3.3180 -0.7762 -1.9876
H -0.1876 0.7696 2.5201
H -0.6488 2.4140 2.0419
H -2.9799 -0.5286 -0.2683
C 2.3815 2.4825 1.6645
C 3.9973 0.8953 1.0072
H -2.9192 -2.1131 -3.5647
C -0.2879 -0.4230 -2.0523
H -3.4836 -3.0382 -1.2233
H -2.1836 -3.6340 -0.1860
H -0.9224 -1.5625 -0.3630
H 0.5969 -2.9875 -2.6252
C 0.9634 2.3562 3.4922
H 4.8423 0.3516 1.4182
C 0.1877 1.7701 2.3174
H 0.7087 3.5621 5.2595

Structure: CO[C@@H]1N[C@@H](C)CN1C(=O)O[C@H]1C[C@H](C(C)(C)C)CO1

32
C14H16N2
H -1.1740 1.1877 -3.3790
H -0.9161 -1.1968 -2.8417
C 0.5660 3.8144 1.7089
C 0.4272 1.4712 2.4613
N -0.0776 3.0221 -0.7734
H 0.8798 1.9151 3.3435
H -0.5917 3.4981 -2.6984
H 0.9596 0.5462 2.2449
H 1.4461 -4.7619 1.1529
C 0.9280 -4.0196 0.5626
H 0.9873 4.3857 0.8900
H 1.1824 3.9423 2.5954
C 0.0527 2.0452 0.1328
H -0.4370 4.2044 1.9125
H 2.6427 -3.5405 -0.6395
C -0.8352 1.3942 -2.3736
C -0.2764 0.7043 -0.1572
N 0.5470 2.4055 1.3646
C -0.7207 0.3752 -1.4243
H -2.1231 -2.5818 0.2297
C -0.4154 -2.0982 -0.9706
H -2.1959 -1.1419 -1.6496
C -0.5073 2.6819 -1.9910
C 0.9322 -2.3796 -1.2029
H -0.6153 1.2239 2.6935
H -0.1758 -0.0680 0.5891
H -0.9426 -4.2768 1.5820
C -1.0781 -2.7910 0.0391
C 1.5999 -3.3324 -0.4450
C -1.1159 -1.0414 -1.7800
C -0.4125 -3.7468 0.8030
H 1.4598 -1.8407 -1.9799

Structure: CN(C)c1cc(Cc2ccccc2)ccn1